Calculated conformers (gas phase, atoms numbered as in the SMILES, hydrogens last, ±0.1 kcal/mol)

Fc1ccc([C@H]2C[N@@]2Cc2ccccc2)cc1

conformer,shape,relative energy (kcal/mol)
1,C4-C5-C6-C7 -159°; C7-N8-C9-C10 151°; N8-C9-C10-C11 -141°,0.00
2,C4-C5-C6-C7 -156°; C7-N8-C9-C10 153°; N8-C9-C10-C11 -144°,0.00
3,C4-C5-C6-C7 -154°; C7-N8-C9-C10 156°; N8-C9-C10-C11 -141°,0.04
4,C4-C5-C6-C7 -165°; C7-N8-C9-C10 152°; N8-C9-C10-C11 -133°,0.05
5,C4-C5-C6-C7 27°; C7-N8-C9-C10 -88°; N8-C9-C10-C11 133°,1.35

C=C[C@](C)(OC(F)(F)F)N(C)c1ccc(C#N)o1

conformer,shape,relative energy (kcal/mol)
1,C1-C2-C3-C4 -101°; C2-C3-O5-C6 163°; C3-O5-C6-F7 164°; C2-C3-N10-C11 71°; C3-N10-C12-C13 -123°,0.00
2,C1-C2-C3-C4 -98°; C2-C3-O5-C6 162°; C3-O5-C6-F7 -77°; C2-C3-N10-C11 -142°; C3-N10-C12-C13 21°,0.88
3,C1-C2-C3-C4 -91°; C2-C3-O5-C6 85°; C3-O5-C6-F7 -47°; C2-C3-N10-C11 -167°; C3-N10-C12-C13 32°,0.95
4,C1-C2-C3-C4 -100°; C2-C3-O5-C6 161°; C3-O5-C6-F7 163°; C2-C3-N10-C11 68°; C3-N10-C12-C13 63°,1.32

COC(=O)N1CC[C@H](c2ccccc2)CC1=O

conformer,shape,relative energy (kcal/mol)
1,C1-O2-C3-O4 -5°; O2-C3-N5-C6 166°; C7-C8-C9-C10 -58°,0.00
2,C1-O2-C3-O4 2°; O2-C3-N5-C6 -175°; C7-C8-C9-C10 -84°,1.38
3,C1-O2-C3-O4 2°; O2-C3-N5-C6 -173°; C7-C8-C9-C10 -61°,1.45

C=Cc1[nH]cc(NS(=O)(=O)/C(=N/O)n2nnnc2[N+](=O)[O-])c1CN

conformer,shape,relative energy (kcal/mol)
1,C1-C2-C3-N4 7°; C5-C6-N7-S8 36°; C6-N7-S8-O9 -175°; N7-S8-C11-N12 116°; C11-N12-O13-H31 -178°; hydrogen bond N7-H···N24 2.02 Å,0.00
2,C1-C2-C3-N4 4°; C5-C6-N7-S8 -48°; C6-N7-S8-O9 -177°; N7-S8-C11-N12 104°; C11-N12-O13-H31 -178°; hydrogen bond N7-H···N24 2.04 Å,0.45
3,C1-C2-C3-N4 -7°; C5-C6-N7-S8 43°; C6-N7-S8-O9 -56°; N7-S8-C11-N12 -147°; C11-N12-O13-H31 -180°; hydrogen bond N7-H···N24 2.04 Å,0.97
4,C1-C2-C3-N4 -6°; C5-C6-N7-S8 -35°; C6-N7-S8-O9 46°; N7-S8-C11-N12 -122°; C11-N12-O13-H31 180°,4.73

CC(=O)N(C/C=N/O)[C@]1(Br)CCC[C@H](CO)CCS1

conformer,shape,relative energy (kcal/mol)
1,C1-C2-N4-C5 -171°; C2-N4-C5-C6 79°; N4-C5-C6-N7 123°; C6-N7-O8-H26 179°; C2-N4-C9-Br10 -62°,0.00
2,C1-C2-N4-C5 -167°; C2-N4-C5-C6 -85°; N4-C5-C6-N7 -117°; C6-N7-O8-H26 177°; C2-N4-C9-Br10 -71°,0.50
3,C1-C2-N4-C5 -169°; C2-N4-C5-C6 -86°; N4-C5-C6-N7 -120°; C6-N7-O8-H26 180°; C2-N4-C9-Br10 -69°,2.12
4,C1-C2-N4-C5 -173°; C2-N4-C5-C6 79°; N4-C5-C6-N7 122°; C6-N7-O8-H26 180°; C2-N4-C9-Br10 -58°,2.50
5,C1-C2-N4-C5 -169°; C2-N4-C5-C6 -78°; N4-C5-C6-N7 -128°; C6-N7-O8-H26 179°; C2-N4-C9-Br10 -66°,3.12

CC(=O)N(C/C=N/O)[C@]1(Br)CCC[C@@H](CO)CCS1

conformer,shape,relative energy (kcal/mol)
1,C1-C2-N4-C5 -174°; C2-N4-C5-C6 -81°; N4-C5-C6-N7 -101°; C6-N7-O8-H26 -163°; C2-N4-C9-Br10 -69°; hydrogen bond O8-H···O16 2.12 Å,0.00
2,C1-C2-N4-C5 153°; C2-N4-C5-C6 90°; N4-C5-C6-N7 128°; C6-N7-O8-H26 -177°; C2-N4-C9-Br10 78°,2.88
3,C1-C2-N4-C5 -19°; C2-N4-C5-C6 -82°; N4-C5-C6-N7 117°; C6-N7-O8-H26 179°; C2-N4-C9-Br10 65°,3.02
4,C1-C2-N4-C5 23°; C2-N4-C5-C6 -100°; N4-C5-C6-N7 21°; C6-N7-O8-H26 177°; C2-N4-C9-Br10 158°,3.23
5,C1-C2-N4-C5 24°; C2-N4-C5-C6 77°; N4-C5-C6-N7 -122°; C6-N7-O8-H26 -179°; C2-N4-C9-Br10 -62°,4.64